## Calculated effects of one substituent (isolated molecules, 298.15 K, machine-learned potential, ±0.5 kcal/mol)

### Bond dissociation enthalpy

substituent: molecule; product; bond dissociation enthalpy (kcal/mol)
bromo: CSCCCBr; CSCC[CH]Br + [H]; 99.1
methylthio: CSCCCSC; CS[CH]CCSC + [H]; 92.9
isopropyl: CSCCCC(C)C; CSCC[CH]C(C)C + [H]; 99.0
H: CCCSC; [CH2]CCSC + [H]; 101.4
carboxy: CSCCCC(=O)O; CSCC[CH]C(=O)O + [H]; 94.0

substituent: molecule; product; bond dissociation enthalpy (kcal/mol)
trifluoromethyl: OCC(CCc1ccccc1)C(F)(F)F; [CH2]O + FC(F)(F)[CH]CCc1ccccc1; 86.8
hydroxymethyl: OCC(CO)CCc1ccccc1; [CH2]O + OC[CH]CCc1ccccc1; 87.2
hydroxy: OCC(O)CCc1ccccc1; [CH2]O + O[CH]CCc1ccccc1; 85.2
chloro: OCC(Cl)CCc1ccccc1; [CH2]O + Cl[CH]CCc1ccccc1; 87.0
H: OCCCCc1ccccc1; [CH2]O + [CH2]CCc1ccccc1; 86.5

### Proton affinity

substituent: molecule; product; proton affinity (kcal/mol)
ethyl: C=CCOc1cccc(CC)c1; C=CC[OH+]c1cccc(CC)c1; 195.2
formyl: C=CCOc1cccc(C=O)c1; C=CC[OH+]c1cccc(C=O)c1; 188.6
cyano: C=CCOc1cccc(C#N)c1; C=CC[OH+]c1cccc(C#N)c1; 183.6
trifluoromethyl: C=CCOc1cccc(C(F)(F)F)c1; C=CC[OH+]c1cccc(C(F)(F)F)c1; 186.5
acetyl: C=CCOc1cccc(C(C)=O)c1; C=CC[OH+]c1cccc(C(C)=O)c1; 191.3